## Calculated conformers of CC(=O)N[C@](COC(/C=N\O)=N/O)(c1cnncc1C)S(C)(=O)=O (gas phase, atoms numbered as in the SMILES, hydrogens last, from a machine-learned potential, ±0.4 kJ/mol)

conformer,shape,ΔE (kJ/mol)
1,C1-C2-N4-C5 172°; C2-N4-C5-C6 -175°; N4-C5-C6-O7 -66°; C5-C6-O7-C8 98°; C6-O7-C8-C9 179°; hydrogen bond N4-H···N12 2.18 Å,0.0
2,C1-C2-N4-C5 165°; C2-N4-C5-C6 -44°; N4-C5-C6-O7 -62°; C5-C6-O7-C8 171°; C6-O7-C8-C9 -177°,6.4
3,C1-C2-N4-C5 174°; C2-N4-C5-C6 -22°; N4-C5-C6-O7 -61°; C5-C6-O7-C8 -177°; C6-O7-C8-C9 178°,7.5
4,C1-C2-N4-C5 175°; C2-N4-C5-C6 55°; N4-C5-C6-O7 33°; C5-C6-O7-C8 -173°; C6-O7-C8-C9 178°; hydrogen bond N4-H···O23 2.22 Å; hydrogen bond O13-H···O11 1.79 Å,11.4
5,C1-C2-N4-C5 165°; C2-N4-C5-C6 178°; N4-C5-C6-O7 -168°; C5-C6-O7-C8 -170°; C6-O7-C8-C9 167°; hydrogen bond O13-H···O11 1.78 Å,17.4